Calculated conformers (isolated molecules, atoms numbered as in the SMILES, hydrogens last, ±0.4 kJ/mol)

CC(=O)O/C=C(\C)c1ccncc1:

{"conformer": "1", "shape": "C1-C2-O4-C5 -180°; C2-O4-C5-C6 178°; C5-C6-C8-C9 27°", "relative_energy_kj_per_mol": 0.00}
{"conformer": "2", "shape": "C1-C2-O4-C5 5°; C2-O4-C5-C6 -150°; C5-C6-C8-C9 -150°", "relative_energy_kj_per_mol": 26.66}
{"conformer": "3", "shape": "C1-C2-O4-C5 5°; C2-O4-C5-C6 -150°; C5-C6-C8-C9 -27°", "relative_energy_kj_per_mol": 27.38}

C=CC/C=N/C:

{"conformer": "1", "shape": "C1-C2-C3-C4 -114°; C2-C3-C4-N5 -115°", "relative_energy_kj_per_mol": 0.00}
{"conformer": "2", "shape": "C1-C2-C3-C4 -13°; C2-C3-C4-N5 118°", "relative_energy_kj_per_mol": 2.12}
{"conformer": "3", "shape": "C1-C2-C3-C4 -119°; C2-C3-C4-N5 124°", "relative_energy_kj_per_mol": 2.25}

CC(C)[C@H](C)CS(C)(=O)=O:

{"conformer": "1", "shape": "C1-C2-C4-C5 70°; C2-C4-C6-S7 -153°; C4-C6-S7-C8 177°", "relative_energy_kj_per_mol": 0.00}
{"conformer": "2", "shape": "C1-C2-C4-C5 -61°; C2-C4-C6-S7 -60°; C4-C6-S7-C8 -163°", "relative_energy_kj_per_mol": 0.26}
{"conformer": "3", "shape": "C1-C2-C4-C5 -166°; C2-C4-C6-S7 -149°; C4-C6-S7-C8 71°", "relative_energy_kj_per_mol": 0.66}
{"conformer": "4", "shape": "C1-C2-C4-C5 -65°; C2-C4-C6-S7 -159°; C4-C6-S7-C8 170°", "relative_energy_kj_per_mol": 0.77}
{"conformer": "5", "shape": "C1-C2-C4-C5 -63°; C2-C4-C6-S7 -150°; C4-C6-S7-C8 71°", "relative_energy_kj_per_mol": 1.56}

CO[C@H](c1c(F)cccc1/C=N/O)C(C)(C)C:

{"conformer": "1", "shape": "C1-O2-C3-C4 -67°; O2-C3-C4-C5 140°; C9-C10-C11-N12 15°; C11-N12-O13-H26 -179°; O2-C3-C14-C15 -60°", "relative_energy_kj_per_mol": 0.00}
{"conformer": "2", "shape": "C1-O2-C3-C4 -70°; O2-C3-C4-C5 144°; C9-C10-C11-N12 -25°; C11-N12-O13-H26 179°; O2-C3-C14-C15 59°", "relative_energy_kj_per_mol": 1.38}
{"conformer": "3", "shape": "C1-O2-C3-C4 -65°; O2-C3-C4-C5 -40°; C9-C10-C11-N12 -27°; C11-N12-O13-H26 178°; O2-C3-C14-C15 -58°", "relative_energy_kj_per_mol": 11.00}
{"conformer": "4", "shape": "C1-O2-C3-C4 -65°; O2-C3-C4-C5 -40°; C9-C10-C11-N12 10°; C11-N12-O13-H26 -179°; O2-C3-C14-C15 -176°", "relative_energy_kj_per_mol": 12.86}

CO[C@H](c1c(F)cccc1/C=N\O)C(C)(C)C:

{"conformer": "1", "shape": "C1-O2-C3-C4 -72°; O2-C3-C4-C5 148°; C9-C10-C11-N12 -54°; C11-N12-O13-H26 -178°; O2-C3-C14-C15 -180°", "relative_energy_kj_per_mol": 0.00}
{"conformer": "2", "shape": "C1-O2-C3-C4 -65°; O2-C3-C4-C5 -41°; C9-C10-C11-N12 -53°; C11-N12-O13-H26 -177°; O2-C3-C14-C15 -176°", "relative_energy_kj_per_mol": 6.84}
{"conformer": "3", "shape": "C1-O2-C3-C4 -66°; O2-C3-C4-C5 -39°; C9-C10-C11-N12 107°; C11-N12-O13-H26 -178°; O2-C3-C14-C15 -177°", "relative_energy_kj_per_mol": 7.82}

C=CO[C@H](/C=C/P(C)C)SC:

{"conformer": "1", "shape": "C1-C2-O3-C4 179°; C2-O3-C4-C5 -170°; O3-C4-C5-C6 -9°; C5-C6-P7-C8 129°; O3-C4-S10-C11 60°", "relative_energy_kj_per_mol": 0.00}
{"conformer": "2", "shape": "C1-C2-O3-C4 -4°; C2-O3-C4-C5 -160°; O3-C4-C5-C6 -7°; C5-C6-P7-C8 17°; O3-C4-S10-C11 60°", "relative_energy_kj_per_mol": 0.36}
{"conformer": "3", "shape": "C1-C2-O3-C4 7°; C2-O3-C4-C5 -81°; O3-C4-C5-C6 -11°; C5-C6-P7-C8 -131°; O3-C4-S10-C11 65°", "relative_energy_kj_per_mol": 2.30}
{"conformer": "4", "shape": "C1-C2-O3-C4 9°; C2-O3-C4-C5 -83°; O3-C4-C5-C6 -11°; C5-C6-P7-C8 -130°; O3-C4-S10-C11 -68°", "relative_energy_kj_per_mol": 3.51}
{"conformer": "5", "shape": "C1-C2-O3-C4 9°; C2-O3-C4-C5 -82°; O3-C4-C5-C6 -12°; C5-C6-P7-C8 -18°; O3-C4-S10-C11 -67°", "relative_energy_kj_per_mol": 4.03}